Conformers of CC(=O)C/C=C(\O)CCN, calculated (isolated molecules, atoms numbered as in the SMILES, hydrogens last, from a machine-learned potential, ±0.4 kJ/mol)

{"conformer": "1", "shape": "C1-C2-C4-C5 -79°; C2-C4-C5-C6 99°; C5-C6-O7-H17 164°; C5-C6-C8-C9 -128°; C6-C8-C9-N10 -67°; hydrogen bond O7-H···N10 1.85 Å", "relative_energy_kj_per_mol": 0.0}
{"conformer": "2", "shape": "C1-C2-C4-C5 -168°; C2-C4-C5-C6 135°; C5-C6-O7-H17 -163°; C5-C6-C8-C9 127°; C6-C8-C9-N10 67°; hydrogen bond O7-H···N10 1.87 Å", "relative_energy_kj_per_mol": 3.4}
{"conformer": "3", "shape": "C1-C2-C4-C5 -96°; C2-C4-C5-C6 -69°; C5-C6-O7-H17 20°; C5-C6-C8-C9 -113°; C6-C8-C9-N10 66°; hydrogen bond O7-H···O3 1.86 Å", "relative_energy_kj_per_mol": 3.9}
{"conformer": "4", "shape": "C1-C2-C4-C5 -97°; C2-C4-C5-C6 -68°; C5-C6-O7-H17 20°; C5-C6-C8-C9 110°; C6-C8-C9-N10 71°; hydrogen bond O7-H···O3 1.84 Å", "relative_energy_kj_per_mol": 8.4}
{"conformer": "5", "shape": "C1-C2-C4-C5 -96°; C2-C4-C5-C6 -68°; C5-C6-O7-H17 20°; C5-C6-C8-C9 16°; C6-C8-C9-N10 65°; hydrogen bond O7-H···O3 1.85 Å", "relative_energy_kj_per_mol": 10.2}